Geometry, computed (isolated molecules, Å, at the energy minimum)

**C/C(F)=C\N(C)C, C5H10FN**

17
C/C(F)=C\N(C)C
C -0.1927 2.3666 -0.3339
C -1.1430 1.2330 -0.2678
F -2.4308 1.6113 -0.4314
C -0.8929 -0.0574 -0.0728
N 0.4320 -0.5404 0.1090
C 0.7786 -1.4862 -0.9435
C 0.5731 -1.1642 1.4180
H -0.4298 3.0983 0.4378
H 0.8176 1.9972 -0.1905
H -0.2686 2.8640 -1.3002
H -1.7224 -0.7649 -0.0495
H 0.7164 -0.9930 -1.9107
H 0.1120 -2.3612 -0.9536
H 1.7994 -1.8341 -0.7921
H 0.3472 -0.4367 2.1940
H -0.0961 -2.0283 1.5429
H 1.6000 -1.5040 1.5443

Rotational constants (GHz): 4.667, 1.442, 1.414

**C/C(F)=C\OC(F)(F)F, C4H4F4O**

13
C/C(F)=C\OC(F)(F)F
C -1.0457 1.5266 0.6027
C 0.3287 1.0086 0.7746
F 1.0013 1.5691 1.7951
C 0.9729 0.0969 0.0577
O 0.3523 -0.4430 -1.0652
C 0.1894 -1.7814 -1.0313
F 1.3467 -2.4270 -0.8816
F -0.3556 -2.1507 -2.1730
F -0.6062 -2.1667 -0.0348
H -1.5302 1.0358 -0.2349
H -1.6215 1.3480 1.5095
H -1.0173 2.6005 0.4244
H 1.9851 -0.2167 0.2568

Rotational constants (GHz): 3.432, 0.891, 0.820

**C/C(F)=C\S, C3H5FS**

10
C/C(F)=C\S
C -0.5313 0.8938 -0.9267
C 0.4993 0.4669 0.0472
F 1.5684 1.2928 0.0577
C 0.5202 -0.5671 0.8857
S -0.8616 -1.6339 1.0923
H -0.0786 0.9910 -1.9127
H -1.3383 0.1696 -0.9669
H -0.9343 1.8661 -0.6463
H 1.3768 -0.6982 1.5304
H -0.2205 -2.7809 0.8392

Rotational constants (GHz): 8.815, 2.249, 1.828

**C/C(F)=C/[Si](C)(C)C, C6H13FSi**

21
C/C(F)=C/[Si](C)(C)C
C 0.0211 3.0634 -1.3834
C -0.1723 1.6620 -0.9331
F -1.1648 1.0577 -1.6410
C 0.4571 0.9664 0.0083
Si 0.0761 -0.8089 0.4448
C 1.2480 -1.3032 1.8124
C 0.3334 -1.8986 -1.0478
C -1.6887 -0.9534 1.0335
H 0.8150 3.5367 -0.8134
H -0.9007 3.6298 -1.2540
H 0.2781 3.0842 -2.4420
H 1.2346 1.5115 0.5312
H 1.1173 -0.6692 2.6905
H 2.2873 -1.2191 1.4912
H 1.0770 -2.3360 2.1190
H 1.3565 -1.8256 -1.4179
H 0.1353 -2.9442 -0.8063
H -0.3381 -1.6037 -1.8544
H -1.8675 -0.3197 1.9027
H -1.9243 -1.9818 1.3121
H -2.3803 -0.6484 0.2480

Rotational constants (GHz): 2.555, 0.993, 0.926

**C/C(F)=C\[Si](C)(C)C, C6H13FSi**

21
C/C(F)=C\[Si](C)(C)C
C 1.4426 -2.1472 0.5525
C 1.0372 -1.7345 -0.8158
F 1.5121 -2.6132 -1.7342
C 0.3221 -0.6889 -1.2211
Si -0.4239 0.6334 -0.1405
C -1.3005 1.8202 -1.2830
C 0.9021 1.5482 0.8077
C -1.6552 -0.1001 1.0596
H 1.0700 -1.4515 1.2980
H 2.5292 -2.1905 0.6198
H 1.0563 -3.1422 0.7714
H 0.1760 -0.6238 -2.2953
H -0.6024 2.2710 -1.9897
H -1.7759 2.6261 -0.7226
H -2.0751 1.3105 -1.8575
H 1.4287 0.8962 1.5055
H 0.4668 2.3664 1.3842
H 1.6420 1.9725 0.1282
H -2.1418 0.6867 1.6386
H -2.4298 -0.6556 0.5299
H -1.1806 -0.7837 1.7642

Rotational constants (GHz): 2.450, 0.956, 0.881

**C/C(F)=C\c1ccc(C(F)(F)F)cc1, C10H8F4**

22
C/C(F)=C\c1ccc(C(F)(F)F)cc1
C -1.6427 2.8983 0.0224
C -0.2131 3.0049 -0.3584
F 0.1388 4.2855 -0.6107
C 0.7421 2.0797 -0.4433
C 0.5650 0.6377 -0.2282
C 1.5571 -0.0723 0.4583
C 1.4346 -1.4339 0.6824
C 0.3141 -2.1127 0.2121
C 0.2148 -3.5933 0.4191
F 0.6394 -3.9543 1.6361
F -1.0378 -4.0393 0.2847
F 0.9659 -4.2679 -0.4648
C -0.6698 -1.4313 -0.4917
C -0.5398 -0.0659 -0.7137
H -1.8679 1.9143 0.4213
H -1.8611 3.6495 0.7801
H -2.2870 3.0933 -0.8348
H 1.7423 2.4322 -0.6609
H 2.4251 0.4559 0.8283
H 2.2012 -1.9680 1.2251
H -1.5290 -1.9636 -0.8716
H -1.2919 0.4511 -1.2919

Rotational constants (GHz): 2.085, 0.272, 0.256